**Computed proton affinities (gas phase, 298.15 K, ±0.5 kcal/mol)**

**CC(=O)NC(C)(C)CS(C)(=O)=O**

| ion formed | atom | proton affinity (kcal/mol) |
| --- | --- | --- |
| CC(=[OH+])NC(C)(C)CS(C)(=O)=O | O | 218.6 |

**CC(=O)Nc1nc(C2CC2)co1**

| ion formed | atom | proton affinity (kcal/mol) |
| --- | --- | --- |
| CC(=O)Nc1[nH+]c(C2CC2)co1 | N | 227.4 |
| CC(=[OH+])Nc1nc(C2CC2)co1 | O | 216.6 |

**NC(=O)c1ccc2cc(N)oc2c1**

| ion formed | atom | proton affinity (kcal/mol) |
| --- | --- | --- |
| NC(=[OH+])c1ccc2cc(N)oc2c1 | O | 222.5 |
| NC(=O)c1ccc2cc([NH3+])oc2c1 | N | 199.2 |